Calculated forces (±0.009 eV/Å), one bond to hydrogen stretched or pressed. Atoms in the order of the SMILES, hydrogens last

molecule                      bond    relaxed length (Å)  length (Å)  force on H, away from its neighbour (eV/Å)  energy above the relaxed shape (eV)
O=P(O)(O)CC1CCC1              C8–H17  1.089               0.958       6.384                                       0.366
C[Si](C)(C)CNC(=O)C[C@H]1CO1  C1–H13  1.091               1.418       -4.478                                      0.991
C#CCc1cccc(/C=C\OC)c1         C1–H14  1.061               1.167       -3.164                                      0.185
CC(=O)C/C=C(\C)CF             C1–H10  1.091               1.200       -2.624                                      0.158
COCN(C=O)CC(F)(F)F            C7–H19  1.089               1.306       -3.989                                      0.533
CC(C)(C)[C@H](O)CCO           C4–H17  1.089               1.415       -4.548                                      0.999
C/N=C/P(C)C                   C6–H16  1.088               0.957       6.467                                       0.371